Conformers (calculated, isolated molecules, atoms numbered as in the SMILES, hydrogens last, from a machine-learned potential, ±0.1 kcal/mol):

**CSc1ccccc1[C@H](C)Oc1nc[nH]n1**

conformer: shape, relative energy (kcal/mol)
1: C1-S2-C3-C4 93°; C7-C8-C9-C10 89°; C8-C9-O11-C12 -71°; C9-O11-C12-N13 -14°, 0.00
2: C1-S2-C3-C4 6°; C7-C8-C9-C10 94°; C8-C9-O11-C12 -158°; C9-O11-C12-N13 -178°, 1.19
3: C1-S2-C3-C4 -68°; C7-C8-C9-C10 90°; C8-C9-O11-C12 -71°; C9-O11-C12-N13 -11°, 1.74
4: C1-S2-C3-C4 97°; C7-C8-C9-C10 89°; C8-C9-O11-C12 -157°; C9-O11-C12-N13 -178°, 1.82

**CC(=O)O[C@H]1CCCC[C@H]1S**

1: C1-C2-O4-C5 179°; C2-O4-C5-C6 82°; C9-C10-S11-H25 64°; O4 on C5 axial; S11 on C10 equatorial, 0.00
2: C1-C2-O4-C5 -180°; C2-O4-C5-C6 156°; C9-C10-S11-H25 176°; O4 on C5 equatorial; S11 on C10 axial, 0.68
3: C1-C2-O4-C5 178°; C2-O4-C5-C6 84°; C9-C10-S11-H25 -81°; O4 on C5 axial; S11 on C10 equatorial, 1.17
4: C1-C2-O4-C5 179°; C2-O4-C5-C6 80°; C9-C10-S11-H25 63°, 5.83
5: C1-C2-O4-C5 180°; C2-O4-C5-C6 156°; C9-C10-S11-H25 176°, 6.60

**CC(=O)O[C@H]1CCCC[C@@H]1S**

1: C1-C2-O4-C5 173°; C2-O4-C5-C6 132°; C9-C10-S11-H25 -68°; O4 on C5 equatorial; S11 on C10 equatorial, 0.00
2: C1-C2-O4-C5 179°; C2-O4-C5-C6 83°; C9-C10-S11-H25 35°; O4 on C5 equatorial; S11 on C10 equatorial, 0.57
3: C1-C2-O4-C5 179°; C2-O4-C5-C6 -66°; C9-C10-S11-H25 179°; O4 on C5 equatorial; S11 on C10 equatorial, 2.16
4: C1-C2-O4-C5 -180°; C2-O4-C5-C6 80°; C9-C10-S11-H25 -179°, 5.75
5: C1-C2-O4-C5 3°; C2-O4-C5-C6 97°; C9-C10-S11-H25 177°; O4 on C5 equatorial; S11 on C10 equatorial, 6.00

**COc1csc(OC(C)=O)n1**

1: C1-O2-C3-C4 -176°; S5-C6-O7-C8 99°; C6-O7-C8-C9 175°, 0.00
2: C1-O2-C3-C4 1°; S5-C6-O7-C8 -94°; C6-O7-C8-C9 -175°, 0.42
3: C1-O2-C3-C4 0°; S5-C6-O7-C8 132°; C6-O7-C8-C9 -16°, 2.50
4: C1-O2-C3-C4 -176°; S5-C6-O7-C8 -122°; C6-O7-C8-C9 12°, 2.56

**CS(=O)(=O)N1C=CC=CC1**

1: C1-S2-N5-C6 73°, 0.00
2: C1-S2-N5-C6 81°, 0.26

**O=C(/C=C/[C@H](O)C(F)F)CF**

1: O1-C2-C3-C4 -2°; C3-C4-C5-O6 -2°; C4-C5-O6-H15 178°; C4-C5-C7-F8 -63°; O1-C2-C10-F11 -177°, 0.00
2: O1-C2-C3-C4 3°; C3-C4-C5-O6 -7°; C4-C5-O6-H15 -61°; C4-C5-C7-F8 62°; O1-C2-C10-F11 -177°, 0.74
3: O1-C2-C3-C4 -166°; C3-C4-C5-O6 2°; C4-C5-O6-H15 177°; C4-C5-C7-F8 -179°; O1-C2-C10-F11 -149°, 1.26
4: O1-C2-C3-C4 -2°; C3-C4-C5-O6 -2°; C4-C5-O6-H15 177°; C4-C5-C7-F8 179°; O1-C2-C10-F11 0°, 1.29
5: O1-C2-C3-C4 2°; C3-C4-C5-O6 1°; C4-C5-O6-H15 -174°; C4-C5-C7-F8 180°; O1-C2-C10-F11 179°, 1.51